Vibrations, computed (gas phase, harmonic)

NC(=O)[C@@H]1CN[C@@H](F)C[C@]2(C(F)(F)F)CNC[C@H]([N+](=O)[O-])[C@@H]12, C11H16F4N4O3

Frequencies (harmonic, cm-1): 33, 59, 68, 73, 93, 116, 133, 142, 158, 166, 195, 222, 260, 266, 275, 296, 310, 320, 337, 343, 374, 411, 443, 460, 469, 492, 502, 514, 526, 545, 565, 577, 593, 626, 668, 682, 696, 731, 754, 784, 807, 824, 847, 874, 904, 939, 950, 978, 994, 1003, 1024, 1037, 1063, 1086, 1106, 1117, 1130, 1138, 1158, 1167, 1193, 1196, 1219, 1223, 1239, 1248, 1263, 1274, 1291, 1306, 1311, 1328, 1341, 1354, 1364, 1381, 1390, 1395, 1407, 1419, 1433, 1441, 1451, 1487, 1499, 1505, 1516, 1536, 1559, 1608, 1637, 1754, 2939, 2995, 3045, 3049, 3072, 3078, 3082, 3104, 3109, 3133, 3165, 3172, 3559, 3581, 3585, 3707
Zero-point energy: 187.8 kcal/mol
Entropy at 298.15 K (vibrations below 60 cm^-1 counted as 60): 590.3 J/(mol K)
Rotational constants (GHz): 0.359, 0.291, 0.223

NC(=O)[C@@H]1CN[C@@H](NC[C@H]2CCCNC2)N1, C10H21N5O

Frequencies (harmonic, cm-1): 21, 30, 37, 64, 86, 112, 164, 195, 214, 214, 245, 251, 282, 332, 359, 390, 432, 447, 467, 524, 542, 568, 597, 628, 714, 760, 782, 785, 798, 822, 838, 854, 881, 890, 909, 926, 936, 957, 993, 1000, 1011, 1021, 1054, 1073, 1101, 1105, 1114, 1137, 1138, 1152, 1160, 1178, 1185, 1192, 1224, 1235, 1256, 1270, 1295, 1299, 1307, 1324, 1329, 1337, 1355, 1377, 1379, 1385, 1387, 1410, 1416, 1428, 1457, 1482, 1484, 1488, 1493, 1500, 1504, 1514, 1517, 1521, 1628, 1760, 2914, 2927, 2941, 2992, 3004, 3013, 3037, 3061, 3065, 3075, 3080, 3081, 3088, 3101, 3134, 3487, 3513, 3531, 3539, 3610, 3749
Zero-point energy: 208.7 kcal/mol
Entropy at 298.15 K (vibrations below 60 cm^-1 counted as 60): 527.5 J/(mol K)
Rotational constants (GHz): 1.555, 0.192, 0.181